Bonds broken and formed, calculated (gas phase, 298.15 K, bond dissociation enthalpies in kcal/mol, ±0.6 kcal/mol)

CC(CC=O)Cc1ccccc1 + OO -> O=CCO + CC(O)Cc1ccccc1
Broken: C-C in CC(CC=O)Cc1ccccc1 82.3, O-O in OO 50.1
Formed: C-O in O=CCO 88.3, C-O in CC(O)Cc1ccccc1 97.3
ΔH = 132.4 - 185.6 = -53.2 kcal/mol